Enthalpies of isomers, computed (gas phase, 298.15 K, ±0.2 kcal/mol)

C3H7FN2S2:

isomer	enthalpy above the lowest of these (kcal/mol)
NN[C@@]1(S)CS[C@@H]1F	0.3
NN[C@@]1(S)CS[C@H]1F	0.0

C7H13FO2S:

isomer	enthalpy above the lowest of these (kcal/mol)
C[C@@]1(F)CCC[C@H]1S(C)(=O)=O	0.6
C[C@@]1(F)CCC[C@@H]1S(C)(=O)=O	0.0

C6H9N3O2S:

isomer	enthalpy above the lowest of these (kcal/mol)
CN(C/C=N\O)c1cnc(O)s1	0.4
CN(C/C=N/O)c1cnc(O)s1	0.0